**Enthalpies of homolysis (calculated, isolated molecules, 298.15 K, ±0.02 eV)**

CCC(=O)NCCl

{"bond": "C-C", "radicals_formed": "methyl radical, [CH3] + [CH2]C(=O)NCCl", "enthalpy_of_homolysis_ev": 3.814}
{"bond": "C-C", "radicals_formed": "ethyl radical, [CH2]C + O=[C]NCCl", "enthalpy_of_homolysis_ev": 3.843}
{"bond": "C-N", "radicals_formed": "CC[C]=O + [NH]CCl", "enthalpy_of_homolysis_ev": 4.144}
{"bond": "C-N", "radicals_formed": "CCC([NH])=O + [CH2]Cl", "enthalpy_of_homolysis_ev": 4.084}
{"bond": "C-Cl", "radicals_formed": "[CH2]NC(=O)CC + chlorine atom, [Cl]", "enthalpy_of_homolysis_ev": 3.396}
{"bond": "C-H", "radicals_formed": "[CH2]CC(=O)NCCl + hydrogen atom, [H]", "enthalpy_of_homolysis_ev": 4.403}
{"bond": "C-H", "radicals_formed": "C[CH]C(=O)NCCl + hydrogen atom, [H]", "enthalpy_of_homolysis_ev": 4.032}
{"bond": "N-H", "radicals_formed": "CCC(=O)[N]CCl + hydrogen atom, [H]", "enthalpy_of_homolysis_ev": 4.716}
{"bond": "C-H", "radicals_formed": "CCC(=O)N[CH]Cl + hydrogen atom, [H]", "enthalpy_of_homolysis_ev": 4.109}

CC(=O)Nc1cccc(CCOC(C)=O)c1

{"bond": "C-C", "radicals_formed": "methyl radical, [CH3] + CC(=O)OCCc1cccc(N[C]=O)c1", "enthalpy_of_homolysis_ev": 3.825}
{"bond": "C-N", "radicals_formed": "acetyl radical, C[C]=O + CC(=O)OCCc1cccc([NH])c1", "enthalpy_of_homolysis_ev": 3.647}
{"bond": "C-N", "radicals_formed": "CC([NH])=O + CC(=O)OCCc1c[c]ccc1", "enthalpy_of_homolysis_ev": 4.809}
{"bond": "C-C", "radicals_formed": "CC(=O)Nc1c[c]ccc1 + [CH2]COC(C)=O", "enthalpy_of_homolysis_ev": 4.571}
{"bond": "C-C", "radicals_formed": "[CH2]c1cccc(NC(C)=O)c1 + [CH2]OC(C)=O", "enthalpy_of_homolysis_ev": 3.435}
{"bond": "C-O", "radicals_formed": "[CH2]Cc1cccc(NC(C)=O)c1 + CC([O])=O", "enthalpy_of_homolysis_ev": 3.951}
{"bond": "C-O", "radicals_formed": "CC(=O)Nc1cccc(CC[O])c1 + acetyl radical, C[C]=O", "enthalpy_of_homolysis_ev": 4.392}
{"bond": "C-C", "radicals_formed": "CC(=O)Nc1cccc(CCO[C]=O)c1 + methyl radical, [CH3]", "enthalpy_of_homolysis_ev": 4.130}
{"bond": "C-H", "radicals_formed": "[CH2]C(=O)Nc1cccc(CCOC(C)=O)c1 + hydrogen atom, [H]", "enthalpy_of_homolysis_ev": 4.243}
{"bond": "N-H", "radicals_formed": "CC(=O)[N]c1cccc(CCOC(C)=O)c1 + hydrogen atom, [H]", "enthalpy_of_homolysis_ev": 4.149}
{"bond": "C-H", "radicals_formed": "CC(=O)Nc1[c]ccc(CCOC(C)=O)c1 + hydrogen atom, [H]", "enthalpy_of_homolysis_ev": 4.911}
{"bond": "C-H", "radicals_formed": "CC(=O)Nc1c[c]cc(CCOC(C)=O)c1 + hydrogen atom, [H]", "enthalpy_of_homolysis_ev": 4.889}
{"bond": "C-H", "radicals_formed": "CC(=O)Nc1cc[c]c(CCOC(C)=O)c1 + hydrogen atom, [H]", "enthalpy_of_homolysis_ev": 4.911}
{"bond": "C-H", "radicals_formed": "CC(=O)Nc1cccc([CH]COC(C)=O)c1 + hydrogen atom, [H]", "enthalpy_of_homolysis_ev": 3.966}
{"bond": "C-H", "radicals_formed": "CC(=O)Nc1cccc(C[CH]OC(C)=O)c1 + hydrogen atom, [H]", "enthalpy_of_homolysis_ev": 4.254}
{"bond": "C-H", "radicals_formed": "[CH2]C(=O)OCCc1cccc(NC(C)=O)c1 + hydrogen atom, [H]", "enthalpy_of_homolysis_ev": 4.296}
{"bond": "C-H", "radicals_formed": "CC(=O)Nc1[c]c(CCOC(C)=O)ccc1 + hydrogen atom, [H]", "enthalpy_of_homolysis_ev": 4.897}

CC(C)c1ccncc1F

{"bond": "C-C", "radicals_formed": "methyl radical, [CH3] + C[CH]c1ccncc1F", "enthalpy_of_homolysis_ev": 3.330}
{"bond": "C-C", "radicals_formed": "isopropyl radical, C[CH]C + Fc1[c]ccnc1", "enthalpy_of_homolysis_ev": 4.483}
{"bond": "C-F", "radicals_formed": "CC(C)c1[c]cncc1 + fluorine atom, [F]", "enthalpy_of_homolysis_ev": 5.432}
{"bond": "C-H", "radicals_formed": "[CH2]C(C)c1ccncc1F + hydrogen atom, [H]", "enthalpy_of_homolysis_ev": 4.403}
{"bond": "C-H", "radicals_formed": "C[C](C)c1ccncc1F + hydrogen atom, [H]", "enthalpy_of_homolysis_ev": 3.831}
{"bond": "C-H", "radicals_formed": "CC(C)c1[c]cncc1F + hydrogen atom, [H]", "enthalpy_of_homolysis_ev": 4.873}
{"bond": "C-H", "radicals_formed": "CC(C)c1c[c]ncc1F + hydrogen atom, [H]", "enthalpy_of_homolysis_ev": 4.701}
{"bond": "C-H", "radicals_formed": "CC(C)c1ccn[c]c1F + hydrogen atom, [H]", "enthalpy_of_homolysis_ev": 4.680}

FC(F)(F)OC1CN=NN1

{"bond": "C-F", "radicals_formed": "fluorine atom, [F] + F[C](F)OC1CN=NN1", "enthalpy_of_homolysis_ev": 5.565}
{"bond": "C-O", "radicals_formed": "F[C](F)F + [O]C1CN=NN1", "enthalpy_of_homolysis_ev": 4.526}
{"bond": "C-O", "radicals_formed": "[O]C(F)(F)F + [CH]1CN=NN1", "enthalpy_of_homolysis_ev": 4.080}
{"bond": "C-H", "radicals_formed": "FC(F)(F)O[C]1CN=NN1 + hydrogen atom, [H]", "enthalpy_of_homolysis_ev": 4.280}
{"bond": "C-H", "radicals_formed": "FC(F)(F)OC1[CH]N=NN1 + hydrogen atom, [H]", "enthalpy_of_homolysis_ev": 3.778}
{"bond": "N-H", "radicals_formed": "FC(F)(F)OC1CN=N[N]1 + hydrogen atom, [H]", "enthalpy_of_homolysis_ev": 4.386}

NCc1nnc(N)o1

{"bond": "C-N", "radicals_formed": "amino radical, [NH2] + [CH2]c1nnc(N)o1", "enthalpy_of_homolysis_ev": 3.179}
{"bond": "C-C", "radicals_formed": "[CH2]N + Nc1nn[c]o1", "enthalpy_of_homolysis_ev": 4.647}
{"bond": "C-N", "radicals_formed": "NCc1nn[c]o1 + amino radical, [NH2]", "enthalpy_of_homolysis_ev": 5.035}
{"bond": "N-H", "radicals_formed": "[NH]Cc1nnc(N)o1 + hydrogen atom, [H]", "enthalpy_of_homolysis_ev": 4.397}
{"bond": "C-H", "radicals_formed": "N[CH]c1nnc(N)o1 + hydrogen atom, [H]", "enthalpy_of_homolysis_ev": 3.466}
{"bond": "N-H", "radicals_formed": "[NH]c1nnc(CN)o1 + hydrogen atom, [H]", "enthalpy_of_homolysis_ev": 3.953}

CSC=CC(C=O)C(C)=O

{"bond": "C-S", "radicals_formed": "methyl radical, [CH3] + CC(=O)C(C=O)C=C[S]", "enthalpy_of_homolysis_ev": 2.942}
{"bond": "C-S", "radicals_formed": "C[S] + [CH]=CC(C=O)C(C)=O", "enthalpy_of_homolysis_ev": 3.754}
{"bond": "C-C", "radicals_formed": "[CH]=CSC + CC(=O)[CH]C=O", "enthalpy_of_homolysis_ev": 3.955}
{"bond": "C-C", "radicals_formed": "CSC=C[CH]C(C)=O + formyl radical, [CH]=O", "enthalpy_of_homolysis_ev": 2.576}
{"bond": "C-C", "radicals_formed": "CSC=C[CH]C=O + acetyl radical, C[C]=O", "enthalpy_of_homolysis_ev": 2.486}
{"bond": "C-C", "radicals_formed": "CSC=CC([C]=O)C=O + methyl radical, [CH3]", "enthalpy_of_homolysis_ev": 3.732}
{"bond": "C-H", "radicals_formed": "[CH2]SC=CC(C=O)C(C)=O + hydrogen atom, [H]", "enthalpy_of_homolysis_ev": 4.159}
{"bond": "C-H", "radicals_formed": "CS[C]=CC(C=O)C(C)=O + hydrogen atom, [H]", "enthalpy_of_homolysis_ev": 4.515}
{"bond": "C-H", "radicals_formed": "CSC=[C]C(C=O)C(C)=O + hydrogen atom, [H]", "enthalpy_of_homolysis_ev": 4.807}
{"bond": "C-H", "radicals_formed": "CSC=C[C](C=O)C(C)=O + hydrogen atom, [H]", "enthalpy_of_homolysis_ev": 3.144}
{"bond": "C-H", "radicals_formed": "CSC=CC([C]=O)C(C)=O + hydrogen atom, [H]", "enthalpy_of_homolysis_ev": 3.926}
{"bond": "C-H", "radicals_formed": "[CH2]C(=O)C(C=O)C=CSC + hydrogen atom, [H]", "enthalpy_of_homolysis_ev": 4.163}